Calculated positions (Å), relaxed molecules. Atoms in the order of the SMILES, hydrogens last

## CO[C@@H](C=O)CCC(=O)O

20
CO[C@@H](C=O)CCC(=O)O
C -1.158 1.535 -1.766
O -1.193 0.833 -0.536
C 0.030 0.842 0.142
C 0.383 2.190 0.739
O -0.327 3.162 0.711
C -0.054 -0.181 1.269
C -0.242 -1.596 0.753
C 0.993 -2.143 0.097
O 2.067 -1.600 0.045
O 0.772 -3.358 -0.442
H -2.133 1.409 -2.226
H -0.392 1.117 -2.426
H -0.967 2.596 -1.612
H 0.856 0.569 -0.530
H 1.373 2.217 1.232
H 0.850 -0.124 1.877
H -0.903 0.090 1.898
H -1.062 -1.641 0.037
H -0.502 -2.278 1.564
H 1.610 -3.642 -0.828

## S/C=C/CCCl

13
S/C=C/CCCl
S 2.886 -0.327 -1.605
C 1.701 -0.089 -0.338
C 0.430 -0.495 -0.328
C -0.503 -0.226 0.814
C -1.623 0.706 0.383
Cl -2.784 0.965 1.718
H 2.085 -0.990 -2.447
H 2.113 0.448 0.507
H 0.031 -1.034 -1.180
H 0.038 0.222 1.648
H -0.944 -1.157 1.174
H -1.239 1.681 0.102
H -2.190 0.293 -0.446